Calculated positions (Å) and forces (kcal/mol/Å, ±0.2), a distorted molecule. Atoms in the order of the SMILES, hydrogens last

O=C[C@@H]1CC[C@H](c2ccccc2)C1=O:

Energy above the relaxed shape: 13.0 kcal/mol

| atom | x (Å) | y (Å) | z (Å) | Fx (kcal/mol/Å) | Fy (kcal/mol/Å) | Fz (kcal/mol/Å) |
| --- | --- | --- | --- | --- | --- | --- |
| O1 | -1.972 | -1.717 | -2.586 | -0.8 | -0.2 | 2.5 |
| C2 | -1.678 | -2.275 | -1.559 | 3.9 | -2.2 | -6.8 |
| C3 | -2.018 | -1.744 | -0.181 | -21.1 | 11.7 | -3.4 |
| C4 | -2.759 | -0.415 | -0.201 | -9.9 | 4.3 | -5.6 |
| C5 | -1.640 | 0.634 | -0.220 | -5.8 | 10.8 | -1.8 |
| C6 | -0.566 | 0.068 | 0.716 | -11.3 | 25.4 | -1.3 |
| C7 | 0.825 | 0.601 | 0.539 | 2.4 | -2.9 | -0.3 |
| C8 | 1.471 | 1.274 | 1.573 | -1.1 | 0.3 | 0.3 |
| C9 | 2.757 | 1.777 | 1.399 | -0.5 | -0.1 | -0.8 |
| C10 | 3.412 | 1.607 | 0.186 | -0.1 | -0.3 | 0.3 |
| C11 | 2.777 | 0.930 | -0.851 | -0.4 | 0.3 | 0.0 |
| C12 | 1.493 | 0.432 | -0.675 | -0.1 | -0.1 | -0.5 |
| C13 | -0.761 | -1.361 | 0.480 | 133.2 | -140.6 | 47.7 |
| O14 | 0.142 | -2.275 | 0.798 | -88.5 | 89.1 | -31.8 |
| H15 | -1.106 | -3.217 | -1.560 | -0.5 | 1.0 | 1.1 |
| H16 | -2.509 | -2.552 | 0.364 | 2.0 | 0.9 | 0.4 |
| H17 | -3.359 | -0.313 | 0.704 | 0.1 | 0.0 | 0.2 |
| H18 | -3.415 | -0.332 | -1.064 | -0.8 | 1.2 | 0.3 |
| H19 | -1.975 | 1.621 | 0.090 | -0.8 | 0.7 | -1.2 |
| H20 | -1.235 | 0.719 | -1.230 | 0.2 | -0.2 | 0.1 |
| H21 | -0.884 | 0.232 | 1.753 | -0.3 | 1.5 | 0.2 |
| H22 | 0.964 | 1.406 | 2.520 | 0.2 | -0.3 | -0.1 |
| H23 | 3.246 | 2.297 | 2.211 | -0.1 | 0.1 | 0.3 |
| H24 | 4.411 | 1.994 | 0.049 | 0.1 | 0.0 | 0.1 |
| H25 | 3.282 | 0.789 | -1.796 | -0.1 | 0.0 | 0.1 |
| H26 | 1.011 | -0.096 | -1.488 | 0.1 | -0.3 | 0.1 |